## Bond lengths and angles, computed (isolated molecules, atoms numbered as in the SMILES, hydrogens last)

### O=C[C@H]1CCN(c2ccccc2)C(=O)C1

{"bond": "O1=C2", "length_angstrom": 1.206}
{"bond": "C2-C3", "length_angstrom": 1.506}
{"bond": "C3-C4", "length_angstrom": 1.512}
{"bond": "C4-C5", "length_angstrom": 1.513}
{"bond": "C5-N6", "length_angstrom": 1.466}
{"bond": "N6-C7", "length_angstrom": 1.426}
{"bond": "C7:C8", "length_angstrom": 1.395}
{"bond": "C8:C9", "length_angstrom": 1.387}
{"bond": "C9:C10", "length_angstrom": 1.392}
{"bond": "C10:C11", "length_angstrom": 1.387}
{"bond": "C11:C12", "length_angstrom": 1.391}
{"bond": "N6-C13", "length_angstrom": 1.375}
{"bond": "C13=O14", "length_angstrom": 1.217}
{"bond": "C13-C15", "length_angstrom": 1.519}
{"bond": "C15-C3", "length_angstrom": 1.526}
{"bond": "C12:C7", "length_angstrom": 1.393}
{"bond": "C2-H16", "length_angstrom": 1.106}
{"bond": "C3-H17", "length_angstrom": 1.097}
{"bond": "C4-H18", "length_angstrom": 1.091}
{"bond": "C4-H19", "length_angstrom": 1.089}
{"bond": "C5-H20", "length_angstrom": 1.094}
{"bond": "C5-H21", "length_angstrom": 1.089}
{"bond": "C8-H22", "length_angstrom": 1.078}
{"bond": "C9-H23", "length_angstrom": 1.081}
{"bond": "C10-H24", "length_angstrom": 1.080}
{"bond": "C11-H25", "length_angstrom": 1.081}
{"bond": "C12-H26", "length_angstrom": 1.080}
{"bond": "C15-H27", "length_angstrom": 1.094}
{"bond": "C15-H28", "length_angstrom": 1.088}

{"angle": "O1-C2-C3", "value_degrees": 124.2}
{"angle": "C2-C3-C4", "value_degrees": 113.2}
{"angle": "C2-C3-C15", "value_degrees": 109.5}
{"angle": "C4-C3-C15", "value_degrees": 108.8}
{"angle": "C3-C4-C5", "value_degrees": 109.0}
{"angle": "C4-C5-N6", "value_degrees": 112.6}
{"angle": "C5-N6-C7", "value_degrees": 116.4}
{"angle": "C5-N6-C13", "value_degrees": 123.2}
{"angle": "C7-N6-C13", "value_degrees": 119.5}
{"angle": "N6-C7-C8", "value_degrees": 120.6}
{"angle": "N6-C7-C12", "value_degrees": 119.8}
{"angle": "C8-C7-C12", "value_degrees": 119.6}
{"angle": "C7-C8-C9", "value_degrees": 119.8}
{"angle": "C8-C9-C10", "value_degrees": 120.7}

### O=CN1CC[C@H](C(F)(F)F)CC1=O

{"bond": "O1=C2", "length_angstrom": 1.207}
{"bond": "C2-N3", "length_angstrom": 1.393}
{"bond": "N3-C4", "length_angstrom": 1.465}
{"bond": "C4-C5", "length_angstrom": 1.513}
{"bond": "C5-C6", "length_angstrom": 1.520}
{"bond": "C6-C7", "length_angstrom": 1.509}
{"bond": "C7-F8", "length_angstrom": 1.339}
{"bond": "C7-F9", "length_angstrom": 1.337}
{"bond": "C7-F10", "length_angstrom": 1.337}
{"bond": "C6-C11", "length_angstrom": 1.521}
{"bond": "C11-C12", "length_angstrom": 1.513}
{"bond": "C12=O13", "length_angstrom": 1.210}
{"bond": "C12-N3", "length_angstrom": 1.395}
{"bond": "C2-H14", "length_angstrom": 1.091}
{"bond": "C4-H15", "length_angstrom": 1.087}
{"bond": "C4-H16", "length_angstrom": 1.092}
{"bond": "C5-H17", "length_angstrom": 1.089}
{"bond": "C5-H18", "length_angstrom": 1.091}
{"bond": "C6-H19", "length_angstrom": 1.093}
{"bond": "C11-H20", "length_angstrom": 1.093}
{"bond": "C11-H21", "length_angstrom": 1.087}

{"angle": "O1-C2-N3", "value_degrees": 122.2}
{"angle": "C2-N3-C4", "value_degrees": 116.4}
{"angle": "C2-N3-C12", "value_degrees": 118.6}
{"angle": "C4-N3-C12", "value_degrees": 124.7}
{"angle": "N3-C4-C5", "value_degrees": 112.0}
{"angle": "C4-C5-C6", "value_degrees": 109.1}
{"angle": "C5-C6-C7", "value_degrees": 111.9}
{"angle": "C5-C6-C11", "value_degrees": 109.0}
{"angle": "C7-C6-C11", "value_degrees": 110.7}
{"angle": "C6-C7-F8", "value_degrees": 112.0}
{"angle": "C6-C7-F9", "value_degrees": 111.4}
{"angle": "C6-C7-F10", "value_degrees": 111.5}
{"angle": "F8-C7-F9", "value_degrees": 107.2}
{"angle": "F8-C7-F10", "value_degrees": 107.2}

### O=CN1CC[C@H](O)CC1=O

{"bond": "O1=C2", "length_angstrom": 1.208}
{"bond": "C2-N3", "length_angstrom": 1.391}
{"bond": "N3-C4", "length_angstrom": 1.467}
{"bond": "C4-C5", "length_angstrom": 1.514}
{"bond": "C5-C6", "length_angstrom": 1.514}
{"bond": "C6-O7", "length_angstrom": 1.422}
{"bond": "C6-C8", "length_angstrom": 1.517}
{"bond": "C8-C9", "length_angstrom": 1.513}
{"bond": "C9=O10", "length_angstrom": 1.212}
{"bond": "C9-N3", "length_angstrom": 1.393}
{"bond": "C2-H11", "length_angstrom": 1.091}
{"bond": "C4-H12", "length_angstrom": 1.087}
{"bond": "C4-H13", "length_angstrom": 1.089}
{"bond": "C5-H14", "length_angstrom": 1.089}
{"bond": "C5-H15", "length_angstrom": 1.091}
{"bond": "C6-H16", "length_angstrom": 1.093}
{"bond": "O7-H17", "length_angstrom": 0.959}
{"bond": "C8-H18", "length_angstrom": 1.089}
{"bond": "C8-H19", "length_angstrom": 1.093}

{"angle": "O1-C2-N3", "value_degrees": 122.5}
{"angle": "C2-N3-C4", "value_degrees": 116.7}
{"angle": "C2-N3-C9", "value_degrees": 118.6}
{"angle": "C4-N3-C9", "value_degrees": 124.4}
{"angle": "N3-C4-C5", "value_degrees": 112.0}
{"angle": "C4-C5-C6", "value_degrees": 110.3}
{"angle": "C5-C6-O7", "value_degrees": 106.7}
{"angle": "C5-C6-C8", "value_degrees": 109.0}
{"angle": "O7-C6-C8", "value_degrees": 111.4}
{"angle": "C6-C8-C9", "value_degrees": 115.2}
{"angle": "C8-C9-O10", "value_degrees": 120.7}
{"angle": "C8-C9-N3", "value_degrees": 117.2}
{"angle": "O10-C9-N3", "value_degrees": 122.0}

### O=CN1CC[C@H](S)CC1=O

{"bond": "O1=C2", "length_angstrom": 1.207}
{"bond": "C2-N3", "length_angstrom": 1.392}
{"bond": "N3-C4", "length_angstrom": 1.466}
{"bond": "C4-C5", "length_angstrom": 1.515}
{"bond": "C5-C6", "length_angstrom": 1.517}
{"bond": "C6-S7", "length_angstrom": 1.813}
{"bond": "C6-C8", "length_angstrom": 1.520}
{"bond": "C8-C9", "length_angstrom": 1.515}
{"bond": "C9=O10", "length_angstrom": 1.211}
{"bond": "C9-N3", "length_angstrom": 1.396}
{"bond": "C2-H11", "length_angstrom": 1.091}
{"bond": "C4-H12", "length_angstrom": 1.087}
{"bond": "C4-H13", "length_angstrom": 1.092}
{"bond": "C5-H14", "length_angstrom": 1.093}
{"bond": "C5-H15", "length_angstrom": 1.089}
{"bond": "C6-H16", "length_angstrom": 1.093}
{"bond": "S7-H17", "length_angstrom": 1.339}
{"bond": "C8-H18", "length_angstrom": 1.087}
{"bond": "C8-H19", "length_angstrom": 1.094}

{"angle": "O1-C2-N3", "value_degrees": 122.3}
{"angle": "C2-N3-C4", "value_degrees": 116.5}
{"angle": "C2-N3-C9", "value_degrees": 118.7}
{"angle": "C4-N3-C9", "value_degrees": 124.6}
{"angle": "N3-C4-C5", "value_degrees": 112.3}
{"angle": "C4-C5-C6", "value_degrees": 109.8}
{"angle": "C5-C6-S7", "value_degrees": 113.6}
{"angle": "C5-C6-C8", "value_degrees": 108.8}
{"angle": "S7-C6-C8", "value_degrees": 112.0}
{"angle": "C6-C8-C9", "value_degrees": 115.2}
{"angle": "C8-C9-O10", "value_degrees": 121.0}
{"angle": "C8-C9-N3", "value_degrees": 117.3}
{"angle": "O10-C9-N3", "value_degrees": 121.7}

### C#C[C@H]1CC(=O)N(C#C)C1

{"bond": "C1#C2", "length_angstrom": 1.205}
{"bond": "C2-C3", "length_angstrom": 1.456}
{"bond": "C3-C4", "length_angstrom": 1.533}
{"bond": "C4-C5", "length_angstrom": 1.515}
{"bond": "C5=O6", "length_angstrom": 1.203}
{"bond": "C5-N7", "length_angstrom": 1.391}
{"bond": "N7-C8", "length_angstrom": 1.346}
{"bond": "C8#C9", "length_angstrom": 1.204}
{"bond": "N7-C10", "length_angstrom": 1.459}
{"bond": "C10-C3", "length_angstrom": 1.537}
{"bond": "C1-H11", "length_angstrom": 1.062}
{"bond": "C3-H12", "length_angstrom": 1.091}
{"bond": "C4-H13", "length_angstrom": 1.091}
{"bond": "C4-H14", "length_angstrom": 1.085}
{"bond": "C9-H15", "length_angstrom": 1.060}
{"bond": "C10-H16", "length_angstrom": 1.091}
{"bond": "C10-H17", "length_angstrom": 1.087}

{"angle": "C1-C2-C3", "value_degrees": 178.9}
{"angle": "C2-C3-C4", "value_degrees": 114.7}
{"angle": "C2-C3-C10", "value_degrees": 112.9}
{"angle": "C4-C3-C10", "value_degrees": 103.2}
{"angle": "C3-C4-C5", "value_degrees": 104.2}
{"angle": "C4-C5-O6", "value_degrees": 128.1}
{"angle": "C4-C5-N7", "value_degrees": 106.5}
{"angle": "O6-C5-N7", "value_degrees": 125.3}
{"angle": "C5-N7-C8", "value_degrees": 123.3}
{"angle": "C5-N7-C10", "value_degrees": 113.4}
{"angle": "C8-N7-C10", "value_degrees": 122.6}
{"angle": "N7-C8-C9", "value_degrees": 178.5}
{"angle": "N7-C10-C3", "value_degrees": 102.1}